## Computed electron affinities of radicals (isolated molecules, 298.15 K, from a machine-learned potential, ±0.03 eV)

| radical | anion | electron affinity (eV) |
| --- | --- | --- |
| O[N]c1ccc(CC2CCCc3c2ncc2c3NCO2)[nH]1 | O[N-]c1ccc(CC2CCCc3c2ncc2c3NCO2)[nH]1 | 0.789 |
| [O]Nc1ccc(CC2CCCc3c2ncc2c3NCO2)[nH]1 | [O-]Nc1ccc(CC2CCCc3c2ncc2c3NCO2)[nH]1 | 1.695 |
| [O]Nc1ccc(CCc2ncnc3nc[nH]c23)cc1F | [O-]Nc1ccc(CCc2ncnc3nc[nH]c23)cc1F | 1.853 |
| O[N]c1ccc(CCc2ncnc3nc[nH]c23)cc1F | O[N-]c1ccc(CCc2ncnc3nc[nH]c23)cc1F | 2.189 |
| ONC1=CC=C(CC2CCCc3c2ncc2c3NCO2)[N]1 | ONc1ccc(CC2CCCc3c2ncc2c3NCO2)[n-]1 | 2.245 |
| ONc1ccc(CC2CCCc3c2ncc2c3[N]CO2)[nH]1 | ONc1ccc(CC2CCCc3c2ncc2c3[N-]CO2)[nH]1 | 2.414 |
| ONc1ccc(CCc2ncnc3c2[N]C=N3)cc1F | ONc1ccc(CCc2ncnc3nc[n-]c23)cc1F | 3.823 |